## Calculated conformers (isolated molecules, atoms numbered as in the SMILES, hydrogens last, ±0.004 eV)

### CC#C/C=C/C(=O)C[C@H]1CO1

| conformer | shape | relative energy (eV) |
| --- | --- | --- |
| 1 | C4-C5-C6-O7 172°; C5-C6-C8-C9 84°; C6-C8-C9-C10 -156° | 0.000 |
| 2 | C4-C5-C6-O7 -2°; C5-C6-C8-C9 180°; C6-C8-C9-C10 94° | 0.006 |
| 3 | C4-C5-C6-O7 -3°; C5-C6-C8-C9 62°; C6-C8-C9-C10 -150° | 0.008 |
| 4 | C4-C5-C6-O7 -3°; C5-C6-C8-C9 62°; C6-C8-C9-C10 -149° | 0.009 |
| 5 | C4-C5-C6-O7 179°; C5-C6-C8-C9 180°; C6-C8-C9-C10 94° | 0.009 |

### CC#C/C=C\C(=O)C[C@H]1CO1

| conformer | shape | relative energy (eV) |
| --- | --- | --- |
| 1 | C4-C5-C6-O7 178°; C5-C6-C8-C9 -179°; C6-C8-C9-C10 96° | 0.000 |
| 2 | C4-C5-C6-O7 -179°; C5-C6-C8-C9 -180°; C6-C8-C9-C10 96° | 0.001 |
| 3 | C4-C5-C6-O7 179°; C5-C6-C8-C9 -179°; C6-C8-C9-C10 96° | 0.003 |
| 4 | C4-C5-C6-O7 179°; C5-C6-C8-C9 79°; C6-C8-C9-C10 107° | 0.014 |
| 5 | C4-C5-C6-O7 -173°; C5-C6-C8-C9 171°; C6-C8-C9-C10 -153° | 0.038 |

### CC#C/C=C/C(=O)CCC(=O)O

| conformer | shape | relative energy (eV) |
| --- | --- | --- |
| 1 | C4-C5-C6-O7 1°; C5-C6-C8-C9 174°; C6-C8-C9-C10 -68°; C8-C9-C10-O11 -17°; C9-C10-O12-H22 179° | 0.000 |
| 2 | C4-C5-C6-O7 -180°; C5-C6-C8-C9 -173°; C6-C8-C9-C10 68°; C8-C9-C10-O11 16°; C9-C10-O12-H22 -179° | 0.007 |
| 3 | C4-C5-C6-O7 0°; C5-C6-C8-C9 180°; C6-C8-C9-C10 -180°; C8-C9-C10-O11 0°; C9-C10-O12-H22 -180° | 0.025 |
| 4 | C4-C5-C6-O7 180°; C5-C6-C8-C9 180°; C6-C8-C9-C10 180°; C8-C9-C10-O11 0°; C9-C10-O12-H22 180° | 0.027 |

### CC#C/C=C/C(=O)CCN

| conformer | shape | relative energy (eV) |
| --- | --- | --- |
| 1 | C4-C5-C6-O7 -1°; C5-C6-C8-C9 -176°; C6-C8-C9-N10 66°; C8-C9-N10-H20 -73° | 0.000 |
| 2 | C4-C5-C6-O7 180°; C5-C6-C8-C9 178°; C6-C8-C9-N10 -67°; C8-C9-N10-H20 74° | 0.006 |
| 3 | C4-C5-C6-O7 -1°; C5-C6-C8-C9 -176°; C6-C8-C9-N10 65°; C8-C9-N10-H20 -61° | 0.033 |
| 4 | C4-C5-C6-O7 179°; C5-C6-C8-C9 -178°; C6-C8-C9-N10 66°; C8-C9-N10-H20 -61° | 0.040 |
| 5 | C4-C5-C6-O7 0°; C5-C6-C8-C9 -178°; C6-C8-C9-N10 -177°; C8-C9-N10-H20 175° | 0.071 |

### CC#C/C=C\C(=O)CCN

| conformer | shape | relative energy (eV) |
| --- | --- | --- |
| 1 | C4-C5-C6-O7 -179°; C5-C6-C8-C9 179°; C6-C8-C9-N10 -68°; C8-C9-N10-H20 -171° | 0.000 |
| 2 | C4-C5-C6-O7 -180°; C5-C6-C8-C9 -178°; C6-C8-C9-N10 67°; C8-C9-N10-H20 -61° | 0.030 |
| 3 | C4-C5-C6-O7 -1°; C5-C6-C8-C9 -177°; C6-C8-C9-N10 67°; C8-C9-N10-H20 -73° | 0.057 |
| 4 | C4-C5-C6-O7 -175°; C5-C6-C8-C9 -86°; C6-C8-C9-N10 -63°; C8-C9-N10-H20 58° | 0.066 |
| 5 | C4-C5-C6-O7 180°; C5-C6-C8-C9 -180°; C6-C8-C9-N10 -179°; C8-C9-N10-H20 -58° | 0.088 |

### CC#C/C=C/C(=O)CO

| conformer | shape | relative energy (eV) |
| --- | --- | --- |
| 1 | C4-C5-C6-O7 0°; C5-C6-C8-O9 -180°; C6-C8-O9-H17 -1°; hydrogen bond O9-H···O7 2.02 Å | 0.000 |
| 2 | C4-C5-C6-O7 180°; C5-C6-C8-O9 -180°; C6-C8-O9-H17 0°; hydrogen bond O9-H···O7 1.98 Å | 0.020 |
| 3 | C4-C5-C6-O7 -3°; C5-C6-C8-O9 -31°; C6-C8-O9-H17 -73° | 0.179 |
| 4 | C4-C5-C6-O7 0°; C5-C6-C8-O9 0°; C6-C8-O9-H17 -180° | 0.184 |
| 5 | C4-C5-C6-O7 -178°; C5-C6-C8-O9 58°; C6-C8-O9-H17 67° | 0.208 |